Computed reaction enthalpies from bond strengths (isolated molecules, 298.15 K, bond dissociation enthalpies in kcal/mol, ±0.5 kcal/mol)

CC(C)S(C)(=O)=O + CCl → CC(C)(C)S(C)(=O)=O + Cl
Broken: C-H in CC(C)S(C)(=O)=O 97.0, C-Cl in CCl 83.6
Formed: C-C in CC(C)(C)S(C)(=O)=O 87.7, H-Cl in Cl 103.0
ΔH = 180.6 - 190.7 = -10.1 kcal/mol